Computed positions (Å), relaxed molecules. Atoms in the order of the SMILES, hydrogens last

C#CC/C=C\OCC

Double bond: C4=C5
Triple bond: C1#C2

Angles: C1–C2–C3 179°, C2–C3–C4 112°, C3–C4–C5 124°, C4–C5–O6 122°, C5–O6–C7 114°, O6–C7–C8 108°

18
C#CC/C=C\OCC
C 4.023 -0.656 -1.223
C 2.862 -0.928 -1.054
C 1.444 -1.244 -0.869
C 0.548 -0.259 -1.565
C -0.499 0.322 -0.983
O -0.867 0.042 0.296
C -1.779 0.981 0.856
C -2.158 0.497 2.231
H 5.047 -0.416 -1.364
H 1.262 -2.252 -1.251
H 1.207 -1.261 0.193
H 0.758 -0.009 -2.594
H -1.127 1.030 -1.512
H -1.304 1.965 0.902
H -2.659 1.058 0.211
H -2.626 -0.483 2.172
H -2.858 1.191 2.691
H -1.275 0.422 2.864

C#CCCC(=O)NC

Double bond: C5=O6
Triple bond: C1#C2

Angles: C1–C2–C3 178°, C2–C3–C4 112°, C3–C4–C5 110°, C4–C5–O6 121°, C4–C5–N7 116°, O6–C5–N7 122°, C5–N7–C8 120°

17
C#CCCC(=O)NC
C 1.286 2.582 0.333
C 0.751 2.001 -0.577
C 0.071 1.267 -1.643
C -0.943 0.267 -1.080
C -0.224 -0.850 -0.352
O 0.595 -1.554 -0.917
N -0.555 -1.024 0.949
C 0.149 -1.997 1.758
H 1.774 3.101 1.120
H -0.433 1.973 -2.302
H 0.804 0.720 -2.235
H -1.489 -0.190 -1.906
H -1.659 0.776 -0.436
H -1.106 -0.318 1.399
H 0.127 -2.963 1.262
H -0.342 -2.076 2.723
H 1.192 -1.715 1.901

CN(C)C[C@H](C(=O)O)C(F)(F)F

Double bond: C6=O7

Angles: C1–N2–C3 110°, C1–N2–C4 110°, C3–N2–C4 112°, N2–C4–C5 111°, C4–C5–C6 112°, C4–C5–C9 110°, C6–C5–C9 112°, C5–C6–O7 123°, C5–C6–O8 114°, O7–C6–O8 123°, C5–C9–F10 113°, C5–C9–F11 112°, C5–C9–F12 110°, F10–C9–F11 109°, F10–C9–F12 107°, F11–C9–F12 107°

22
CN(C)C[C@H](C(=O)O)C(F)(F)F
C -0.901 0.815 -2.133
N -0.847 0.147 -0.837
C -1.485 -1.162 -0.923
C 0.540 0.040 -0.375
C 0.602 -0.168 1.144
C 0.057 1.039 1.922
O 0.583 1.485 2.901
O -1.077 1.534 1.425
C 2.015 -0.515 1.571
F 2.093 -0.850 2.852
F 2.867 0.484 1.340
F 2.457 -1.576 0.866
H -0.354 0.257 -2.902
H -0.472 1.811 -2.049
H -1.940 0.909 -2.444
H -0.973 -1.813 -1.642
H -1.490 -1.652 0.049
H -2.518 -1.035 -1.239
H 1.062 -0.775 -0.887
H 1.051 0.970 -0.621
H -0.007 -1.032 1.422
H -1.264 1.085 0.558

CC(=O)O[C@H](C)C[C@@H]1CO1

Double bond: C2=O3

Angles: C1–C2–O3 125°, C1–C2–O4 111°, O3–C2–O4 124°, C2–O4–C5 117°, O4–C5–C6 107°, O4–C5–C7 109°, C6–C5–C7 112°, C5–C7–C8 114°, C7–C8–C9 121°, C7–C8–O10 116°, C9–C8–O10 59°, C8–C9–O10 59°, C8–O10–C9 61°

22
CC(=O)O[C@H](C)C[C@@H]1CO1
C -0.061 2.825 0.850
C -0.582 1.697 0.015
O -0.819 1.753 -1.164
O -0.741 0.587 0.764
C -1.090 -0.625 0.068
C -1.997 -1.408 0.988
C 0.184 -1.385 -0.267
C 1.128 -0.622 -1.151
C 2.571 -0.838 -1.078
O 1.979 0.324 -0.489
H 0.982 2.615 1.084
H -0.132 3.751 0.290
H -0.612 2.894 1.784
H -1.611 -0.348 -0.849
H -1.487 -1.630 1.924
H -2.287 -2.347 0.518
H -2.898 -0.840 1.211
H 0.701 -1.644 0.659
H -0.097 -2.316 -0.767
H 0.715 -0.245 -2.079
H 2.962 -1.557 -0.369
H 3.187 -0.642 -1.946